# Isomers, computed (gas phase, 298.15 K)

## C4H10F2O2Si (±0.018 eV)

isomer	enthalpy above the lowest of these (eV)
OCCCO[SiH2]C(F)F	0.000
COC[SiH2]OCC(F)F	0.210
O[C@@H]([SiH3])[C@@H](O)CC(F)F	0.776
FC(F)COCOC[SiH3]	1.598

## C9H14O3 (±0.02 eV)

isomer	enthalpy above the lowest of these (eV)
CC(=O)C(=O)CC(=O)C(C)(C)C	0.000
C=C/C=C(\CCO)C(=O)CCO	1.194
COCC(=O)CC(=O)C1CCC1	1.486
C=C/C=C(\COC)C(=O)CCO	1.686
C=C/C=C(\CCO)C(=O)COC	1.762

## C5H12O4S (±0.009 eV)

isomer	enthalpy above the lowest of these (eV)
C[C@@H](O)[C@@H](O)CS(C)(=O)=O	0.000
C[C@@H](O)[C@H](O)CS(C)(=O)=O	0.003